## Geometry, calculated (gas phase, Å, at the energy minimum)

### CCO[C@H]1C[C@]1(NS(=O)(=O)[C@@H]1SCCCN1C(F)F)C(C)(C)C, C14H26F2N2O3S2

Rotational constants (GHz): 0.311, 0.190, 0.140

49
CCO[C@H]1C[C@]1(NS(=O)(=O)[C@@H]1SCCCN1C(F)F)C(C)(C)C C14H26F2N2O3S2
H -1.59 3.18 -4.35
H -1.60 -3.09 -0.70
C -0.05 -3.04 0.83
C -0.40 -0.77 2.18
H 3.74 2.57 2.59
C 0.17 -3.72 2.18
H 4.06 1.46 1.24
H -0.57 1.20 -3.37
H -3.69 3.26 -2.99
H -1.34 4.11 -2.87
C -1.35 1.60 -0.67
N -0.21 1.95 -1.47
C 0.00 -1.51 0.92
C -2.87 2.59 -2.74
F 1.96 2.59 -1.40
C 2.28 1.02 2.36
H 0.56 -0.59 -0.89
C 3.28 2.00 1.78
C -1.42 -3.48 0.30
S -1.64 -0.19 -0.81
H 2.81 2.70 1.10
H 1.49 1.54 2.91
C 1.04 -0.86 1.79
H -0.61 -3.47 2.89
H -3.09 1.60 -3.13
H 2.03 -3.20 0.22
O 1.70 0.27 1.30
H 1.69 -1.51 2.36
H 0.55 2.55 -3.29
C 1.04 -3.49 -0.14
H -1.46 -4.57 0.26
S -2.87 2.54 -0.93
C -0.40 2.17 -2.92
H 2.78 0.34 3.05
H -0.76 -1.35 3.02
N -0.24 -0.84 -0.33
H -0.89 0.18 2.05
O -1.80 -0.45 -2.21
H -2.22 -3.12 0.94
H 0.79 2.55 0.22
C 0.73 2.77 -0.84
O -2.64 -0.55 0.13
H 0.89 -3.07 -1.13
H 1.03 -4.58 -0.24
C -1.54 3.11 -3.27
H 1.14 -3.47 2.62
H -1.10 1.74 0.38
F 0.49 4.11 -0.99
H 0.15 -4.80 2.03

### CCO[C@H]1C[C@@]1(NS(=O)(=O)[C@H]1SCCCN1C(F)F)C(C)(C)C, C14H26F2N2O3S2

Rotational constants (GHz): 0.365, 0.151, 0.126

49
CCO[C@H]1C[C@@]1(NS(=O)(=O)[C@H]1SCCCN1C(F)F)C(C)(C)C C14H26F2N2O3S2
O 1.94 -2.24 -0.66
H -3.45 -0.38 -3.03
C -1.01 0.72 -2.93
H -4.57 3.36 -0.73
H -1.57 -2.46 -1.69
C -1.61 -0.30 -1.95
H -0.13 -1.82 -2.49
H -3.55 2.19 1.23
C -3.88 3.88 -0.07
H 3.87 -0.88 0.02
S 2.25 -2.84 2.62
H 4.85 -1.49 2.84
H 1.29 1.10 2.14
C 3.98 -0.64 1.07
H -2.93 -0.24 0.56
C -1.21 -1.71 -2.39
C 1.67 -1.35 1.78
H 4.57 0.27 1.16
C -3.13 -0.22 -2.00
H -0.53 1.72 0.72
H -3.50 0.74 -1.67
C -1.37 1.27 0.19
H -3.29 4.58 -0.67
H -4.45 4.45 0.66
O -2.24 2.19 -0.37
F 3.16 1.70 2.55
H -3.58 -1.01 -1.39
C -1.04 -0.00 -0.55
C 2.30 1.00 1.75
H -1.34 0.50 -3.94
H 4.33 -3.86 2.31
H 1.02 0.11 -0.93
S 0.88 -1.80 0.20
H -2.27 3.41 1.29
H 0.08 0.68 -2.93
N 0.34 -0.36 -0.35
H -1.65 -1.91 -3.37
H -1.46 -0.48 1.60
C 4.66 -1.78 1.81
O -0.24 -2.62 0.51
H 5.63 -1.96 1.33
H 3.65 -3.38 0.74
F 2.36 1.66 0.55
C -2.97 2.90 0.63
H -1.33 1.73 -2.67
N 2.67 -0.34 1.67
C -1.88 -0.05 0.71
H 0.85 -0.98 2.40
C 3.84 -3.05 1.77